## Electron affinities of radicals (computed, isolated molecules, 298.15 K, ±0.5 kcal/mol)

| radical | anion | electron affinity (kcal/mol) |
| --- | --- | --- |
| [CH2]S(=O)(=O)c1cocc1CC | [CH2-]S(=O)(=O)c1cocc1CC | 55.6 |